Enthalpies of isomers (calculated, isolated molecules, 298.15 K):

C8H13NS2 (±2 kJ/mol):

{"isomer": "C1CS[C@@]23N[C@@H]2SCC[C@@H]3C1", "enthalpy_above_the_lowest_of_these_kj_per_mol": 90}
{"isomer": "CSc1csc(C(C)(C)C)n1", "enthalpy_above_the_lowest_of_these_kj_per_mol": 4}
{"isomer": "CSc1nc(C(C)(C)C)cs1", "enthalpy_above_the_lowest_of_these_kj_per_mol": 0}

C7H13OP (±0.8 kJ/mol):

{"isomer": "CP(C)/C=C\\C=C/CO", "enthalpy_above_the_lowest_of_these_kj_per_mol": 12}
{"isomer": "CP(C)/C=C/C=C\\CO", "enthalpy_above_the_lowest_of_these_kj_per_mol": 7}
{"isomer": "CP(C)/C=C\\C=C\\CO", "enthalpy_above_the_lowest_of_these_kj_per_mol": 3}
{"isomer": "CP(C)/C=C/C=C/CO", "enthalpy_above_the_lowest_of_these_kj_per_mol": 0}

C13H14OS (±1 kJ/mol):

{"isomer": "COc1ccc(/C=C/C=C\\C=C/S)cc1", "enthalpy_above_the_lowest_of_these_kj_per_mol": 6}
{"isomer": "COc1ccc(/C=C/C=C\\C=C\\S)cc1", "enthalpy_above_the_lowest_of_these_kj_per_mol": 6}
{"isomer": "COc1ccc(/C=C/C=C/C=C/S)cc1", "enthalpy_above_the_lowest_of_these_kj_per_mol": 0}
{"isomer": "COc1ccc(/C=C/C=C/C=C\\S)cc1", "enthalpy_above_the_lowest_of_these_kj_per_mol": 0}